Effects of one substituent, computed (isolated molecules, 298.15 K, from a machine-learned potential, ±0.02 eV)

**Bond dissociation enthalpy**

| substituent | molecule | product | bond dissociation enthalpy (eV) |
| --- | --- | --- | --- |
| carbamoyl | CSCC(O)(O)C(N)=O | [CH2]SC + NC(=O)[C](O)O | 3.153 |
| propynyl | CC#CC(O)(O)CSC | CC#C[C](O)O + [CH2]SC | 3.246 |
| trimethylsilyl | CSCC(O)(O)[Si](C)(C)C | [CH2]SC + C[Si](C)(C)[C](O)O | 3.407 |
| acetamido | CSCC(O)(O)NC(C)=O | [CH2]SC + CC(=O)N[C](O)O | 3.503 |
| methylthio | CSCC(O)(O)SC | [CH2]SC + CS[C](O)O | 3.517 |
| tert-butyl | CSCC(O)(O)C(C)(C)C | [CH2]SC + CC(C)(C)[C](O)O | 3.533 |
| acetoxy | CSCC(O)(O)OC(C)=O | [CH2]SC + CC(=O)O[C](O)O | 3.651 |
| H | CSCC(O)O | [CH2]SC + O[CH]O | 3.704 |

**Deprotonation enthalpy**

| substituent | molecule | product | deprotonation enthalpy (eV) |
| --- | --- | --- | --- |
| cyanomethyl | N#CCNC(=S)NCl | N#CC[N-]C(=S)NCl | 14.081 |
| 4-methylphenyl | Cc1ccc(NC(=S)NCl)cc1 | Cc1ccc([N-]C(=S)NCl)cc1 | 14.375 |
| vinyl | C=CNC(=S)NCl | C=C[N-]C(=S)NCl | 14.442 |
| propargyl | C#CCNC(=S)NCl | C#CC[N-]C(=S)NCl | 14.501 |
| methoxymethyl | COCNC(=S)NCl | COC[N-]C(=S)NCl | 14.531 |
| cyclobutyl | S=C(NCl)NC1CCC1 | S=C([N-]C1CCC1)NCl | 14.646 |
| H | NC(=S)NCl | [NH-]C(=S)NCl | 14.682 |

**Oxime formation with NO**

| substituent | molecule | product | reaction enthalpy (eV) |
| --- | --- | --- | --- |
| H | CC(=O)P(C)C | CC(=NO)P(C)C + O | -0.646 |
| cyclopropyl | CP(C)C(=O)CC1CC1 | CP(C)C(CC1CC1)=NO + O | -0.540 |
| 2-thienyl | CP(C)C(=O)Cc1cccs1 | CP(C)C(Cc1cccs1)=NO + O | -0.530 |
| methylthio | CSCC(=O)P(C)C | CSCC(=NO)P(C)C + O | -0.509 |
| 4-chlorophenyl | CP(C)C(=O)Cc1ccc(Cl)cc1 | CP(C)C(Cc1ccc(Cl)cc1)=NO + O | -0.502 |
| trimethylsilyl | CP(C)C(=O)C[Si](C)(C)C | CP(C)C(C[Si](C)(C)C)=NO + O | -0.500 |
| carboxymethyl | CP(C)C(=O)CCC(=O)O | CP(C)C(CCC(=O)O)=NO + O | -0.408 |